## Computed conformers (isolated molecules, atoms numbered as in the SMILES, hydrogens last, from a machine-learned potential, ±0.4 kJ/mol)

### C=Cc1nc(C=O)cs1

| conformer | shape | relative energy (kJ/mol) |
| --- | --- | --- |
| 1 | C1-C2-C3-N4 179°; N4-C5-C6-O7 180° | 0.00 |
| 2 | C1-C2-C3-N4 -1°; N4-C5-C6-O7 -180° | 1.53 |
| 3 | C1-C2-C3-N4 179°; N4-C5-C6-O7 1° | 10.64 |
| 4 | C1-C2-C3-N4 0°; N4-C5-C6-O7 1° | 11.84 |

14
C=Cc1nc(C=O)cs1 conformer 1, 0.00 kJ/mol
C -2.052 -0.194 2.321
C -1.093 -0.769 1.590
C -0.390 -0.131 0.486
N 0.554 -0.726 -0.191
C 1.043 0.097 -1.173
C 2.120 -0.388 -2.053
O 2.604 0.274 -2.942
C 0.467 1.335 -1.250
S -0.733 1.487 -0.054
H -2.529 -0.731 3.126
H -2.382 0.819 2.136
H -0.771 -1.782 1.786
H 2.458 -1.414 -1.839
H 0.704 2.123 -1.944

14
C=Cc1nc(C=O)cs1 conformer 2, 1.53 kJ/mol
C 1.113 -0.453 -2.612
C 1.603 0.032 -1.469
C 0.802 0.155 -0.256
N -0.458 -0.167 -0.142
C -0.905 0.074 1.129
C -2.308 -0.224 1.470
O -2.782 -0.036 2.567
C 0.017 0.587 2.002
S 1.505 0.775 1.205
H 1.735 -0.527 -3.491
H 0.085 -0.779 -2.676
H 2.632 0.358 -1.403
H -2.902 -0.638 0.640
H -0.135 0.843 3.036

14
C=Cc1nc(C=O)cs1 conformer 3, 10.64 kJ/mol
C 2.277 -1.547 -1.443
C 0.968 -1.352 -1.264
C 0.388 -0.379 -0.348
N -0.896 -0.213 -0.215
C -1.166 0.764 0.708
C -2.545 1.155 1.053
O -3.540 0.662 0.580
C -0.072 1.348 1.286
S 1.358 0.662 0.664
H 2.635 -2.288 -2.140
H 3.020 -0.975 -0.902
H 0.234 -1.928 -1.811
H -2.606 1.963 1.804
H -0.054 2.128 2.028

14
C=Cc1nc(C=O)cs1 conformer 4, 11.84 kJ/mol
C 0.251 -2.216 -1.827
C 0.766 -0.984 -1.792
C 0.463 -0.041 -0.721
N -0.319 -0.277 0.292
C -0.389 0.816 1.113
C -1.205 0.819 2.341
O -1.856 -0.116 2.738
C 0.349 1.903 0.722
S 1.168 1.552 -0.728
H -0.418 -2.553 -1.049
H 0.494 -2.892 -2.632
H 1.436 -0.640 -2.568
H -1.175 1.774 2.896
H 0.435 2.856 1.216

### C=Cc1nc(CC)cs1

| conformer | shape | relative energy (kJ/mol) |
| --- | --- | --- |
| 1 | C1-C2-C3-N4 178°; N4-C5-C6-C7 -63° | 0.00 |
| 2 | C1-C2-C3-N4 -2°; N4-C5-C6-C7 -63° | 1.22 |

18
C=Cc1nc(CC)cs1 conformer 1, 0.00 kJ/mol
C -0.666 -1.332 3.531
C -0.127 -1.392 2.311
C -0.471 -0.517 1.198
N 0.121 -0.593 0.037
C -0.382 0.336 -0.845
C 0.191 0.412 -2.223
C 1.665 0.808 -2.205
C -1.371 1.125 -0.335
S -1.696 0.705 1.293
H -1.422 -0.600 3.786
H -0.359 -2.017 4.306
H 0.632 -2.125 2.072
H 0.082 -0.565 -2.696
H -0.388 1.124 -2.811
H 2.078 0.813 -3.212
H 2.235 0.105 -1.601
H 1.791 1.802 -1.777
H -1.913 1.912 -0.830

18
C=Cc1nc(CC)cs1 conformer 2, 1.22 kJ/mol
C -2.283 -1.141 2.201
C -1.602 -1.916 1.353
C -0.523 -1.415 0.509
N -0.130 -0.171 0.446
C 0.914 -0.022 -0.432
C 1.491 1.340 -0.651
C 0.471 2.300 -1.258
C 1.316 -1.175 -1.046
S 0.364 -2.491 -0.512
H -2.049 -0.090 2.293
H -3.075 -1.550 2.809
H -1.833 -2.970 1.265
H 1.830 1.729 0.311
H 2.366 1.257 -1.294
H 0.897 3.295 -1.373
H -0.406 2.370 -0.618
H 0.149 1.950 -2.238
H 2.106 -1.302 -1.766

### C=Cc1nc(CN)cs1

| conformer | shape | relative energy (kJ/mol) |
| --- | --- | --- |
| 1 | C1-C2-C3-N4 -177°; N4-C5-C6-N7 -58°; C5-C6-N7-H15 -60° | 0.00 |
| 2 | C1-C2-C3-N4 0°; N4-C5-C6-N7 -59°; C5-C6-N7-H15 -60° | 1.29 |
| 3 | C1-C2-C3-N4 177°; N4-C5-C6-N7 -60°; C5-C6-N7-H15 54° | 3.78 |
| 4 | C1-C2-C3-N4 -2°; N4-C5-C6-N7 -60°; C5-C6-N7-H15 54° | 5.13 |
| 5 | C1-C2-C3-N4 -179°; N4-C5-C6-N7 75°; C5-C6-N7-H15 67° | 10.90 |

17
C=Cc1nc(CN)cs1 conformer 1, 0.00 kJ/mol
C -2.628 1.954 -1.561
C -1.946 0.825 -1.349
C -0.737 0.716 -0.544
N -0.079 -0.405 -0.411
C 1.025 -0.245 0.393
C 1.890 -1.440 0.665
N 1.193 -2.564 1.282
C 1.200 1.017 0.879
S -0.046 2.052 0.319
H -3.519 1.955 -2.169
H -2.314 2.898 -1.136
H -2.268 -0.111 -1.784
H 2.722 -1.146 1.304
H 2.314 -1.787 -0.277
H 0.800 -2.275 2.169
H 0.408 -2.821 0.697
H 1.983 1.378 1.523

17
C=Cc1nc(CN)cs1 conformer 2, 1.29 kJ/mol
C -2.655 0.514 1.730
C -1.408 0.408 2.198
C -0.243 0.276 1.330
N -0.273 0.237 0.025
C 0.989 0.108 -0.497
C 1.144 0.016 -1.986
N 0.428 -1.099 -2.598
C 1.993 0.046 0.427
S 1.345 0.157 2.006
H -3.491 0.608 2.405
H -2.845 0.508 0.667
H -1.218 0.415 3.264
H 0.774 0.937 -2.436
H 2.201 -0.064 -2.236
H 0.762 -1.971 -2.207
H -0.551 -1.035 -2.346
H 3.050 -0.059 0.254

17
C=Cc1nc(CN)cs1 conformer 3, 3.78 kJ/mol
C 2.701 -0.798 2.327
C 1.418 -0.676 1.979
C 0.941 -0.093 0.733
N -0.327 -0.040 0.419
C -0.514 0.550 -0.807
C -1.908 0.677 -1.327
N -2.505 -0.653 -1.447
C 0.629 0.952 -1.430
S 1.994 0.592 -0.461
H 2.980 -1.244 3.269
H 3.501 -0.460 1.681
H 0.627 -1.023 2.631
H -2.463 1.343 -0.655
H -1.883 1.144 -2.311
H -2.431 -1.120 -0.551
H -3.491 -0.572 -1.656
H 0.731 1.423 -2.393

17
C=Cc1nc(CN)cs1 conformer 4, 5.13 kJ/mol
C 1.986 -1.420 -2.085
C 0.936 -1.999 -1.496
C 0.019 -1.276 -0.621
N 0.130 -0.019 -0.284
C -0.894 0.364 0.543
C -0.913 1.774 1.036
N 0.314 2.040 1.787
C -1.797 -0.615 0.840
S -1.358 -2.070 0.058
H 2.642 -1.988 -2.727
H 2.194 -0.372 -1.929
H 0.725 -3.048 -1.656
H -1.043 2.433 0.170
H -1.769 1.916 1.693
H 1.106 1.803 1.202
H 0.386 3.028 1.994
H -2.664 -0.549 1.474

### C=Cc1nc(Cl)cs1

| conformer | shape | relative energy (kJ/mol) |
| --- | --- | --- |
| 1 | C1-C2-C3-N4 -180° | 0.00 |
| 2 | C1-C2-C3-N4 1° | 0.54 |

12
C=Cc1nc(Cl)cs1 conformer 1, 0.00 kJ/mol
C -1.523 1.999 -0.445
C -0.806 1.332 0.462
C -0.037 0.126 0.194
N 0.648 -0.487 1.126
C 1.271 -1.579 0.603
Cl 2.237 -2.557 1.627
C 1.080 -1.824 -0.722
S 0.056 -0.616 -1.369
H -2.068 2.890 -0.173
H -1.584 1.676 -1.476
H -0.753 1.665 1.490
H 1.480 -2.625 -1.317

12
C=Cc1nc(Cl)cs1 conformer 2, 0.54 kJ/mol
C 0.013 2.393 0.670
C 0.756 1.481 0.038
C 0.327 0.098 -0.134
N -0.812 -0.393 0.286
C -0.896 -1.708 -0.039
Cl -2.300 -2.588 0.400
C 0.160 -2.254 -0.708
S 1.339 -1.043 -0.947
H -0.948 2.129 1.085
H 0.362 3.409 0.776
H 1.720 1.742 -0.378
H 0.281 -3.266 -1.050

### C=Cc1nc(N(C)C)cs1

| conformer | shape | relative energy (kJ/mol) |
| --- | --- | --- |
| 1 | C1-C2-C3-N4 -180°; N4-C5-N6-C7 -37° | 0.00 |
| 2 | C1-C2-C3-N4 0°; N4-C5-N6-C7 -35° | 0.28 |

### C=Cc1nc(OC)cs1

| conformer | shape | relative energy (kJ/mol) |
| --- | --- | --- |
| 1 | C1-C2-C3-N4 1°; N4-C5-O6-C7 -1° | 0.00 |
| 2 | C1-C2-C3-N4 180°; N4-C5-O6-C7 0° | 0.62 |
| 3 | C1-C2-C3-N4 -180°; N4-C5-O6-C7 -180° | 3.13 |
| 4 | C1-C2-C3-N4 0°; N4-C5-O6-C7 -180° | 3.20 |

16
C=Cc1nc(OC)cs1 conformer 1, 0.00 kJ/mol
C 1.534 -2.480 -0.290
C 0.881 -2.117 0.818
C 0.129 -0.875 0.927
N -0.005 0.012 -0.032
C -0.763 1.054 0.392
O -1.044 2.088 -0.419
C -0.474 2.024 -1.723
C -1.226 0.991 1.682
S -0.675 -0.460 2.389
H 2.080 -3.410 -0.330
H 1.526 -1.846 -1.165
H 0.889 -2.751 1.696
H -0.828 1.145 -2.258
H -0.801 2.928 -2.223
H 0.613 1.992 -1.669
H -1.835 1.705 2.205

16
C=Cc1nc(OC)cs1 conformer 2, 0.62 kJ/mol
C 0.389 2.046 2.722
C 0.281 1.730 1.428
C 0.103 0.383 0.907
N -0.005 0.140 -0.380
C -0.169 -1.192 -0.599
O -0.303 -1.683 -1.844
C -0.256 -0.722 -2.895
C -0.190 -1.993 0.511
S 0.007 -1.020 1.902
H 0.517 3.071 3.032
H 0.350 1.293 3.498
H 0.321 2.494 0.663
H 0.696 -0.196 -2.897
H -0.374 -1.293 -3.810
H -1.062 0.002 -2.795
H -0.305 -3.060 0.558

16
C=Cc1nc(OC)cs1 conformer 3, 3.13 kJ/mol
C 3.025 0.825 -1.952
C 1.841 1.254 -1.508
C 0.924 0.471 -0.691
N -0.225 0.945 -0.287
C -0.887 0.016 0.460
O -2.087 0.394 0.932
C -2.752 -0.586 1.707
C -0.253 -1.183 0.638
S 1.258 -1.146 -0.176
H 3.392 -0.168 -1.728
H 3.654 1.461 -2.555
H 1.482 2.248 -1.739
H -2.159 -0.855 2.583
H -3.688 -0.141 2.022
H -2.950 -1.480 1.113
H -0.575 -2.053 1.181

16
C=Cc1nc(OC)cs1 conformer 4, 3.20 kJ/mol
C 1.105 -2.682 1.917
C 0.848 -1.407 2.222
C 0.383 -0.437 1.238
N 0.177 -0.694 -0.027
C -0.254 0.421 -0.673
O -0.501 0.278 -1.985
C -0.946 1.454 -2.637
C -0.386 1.556 0.088
S 0.058 1.192 1.701
H 0.975 -3.040 0.906
H 1.447 -3.372 2.673
H 0.977 -1.042 3.233
H -0.191 2.239 -2.577
H -1.110 1.182 -3.674
H -1.879 1.811 -2.199
H -0.704 2.540 -0.204